## Calculated bond dissociation enthalpies (isolated molecules, 298.15 K, some bonds left out, machine-learned potential, ±0.5 kcal/mol)

### O=C1CCCN1Cl

bond	radicals formed	bond dissociation enthalpy (kcal/mol)
Cl-N	O=C1CCC[N]1 + [Cl]	63.9
C-H	O=C1[CH]CCN1Cl + [H]	95.1
C-H	O=C1C[CH]CN1Cl + [H]	98.9
C-H	O=C1CC[CH]N1Cl + [H]	94.7

### CC(=O)NC1CCCN1

bond	radicals formed	bond dissociation enthalpy (kcal/mol)
C-C	[CH3] + O=[C]NC1CCCN1	87.7
C-N	C[C]=O + [NH]C1CCCN1	96.7
C-N	CC([NH])=O + [CH]1CCCN1	92.1
C-H	[CH2]C(=O)NC1CCCN1 + [H]	98.4
N-H	CC(=O)[N]C1CCCN1 + [H]	108.2
C-H	CC(=O)N[C]1CCCN1 + [H]	91.8
C-H	CC(=O)NC1C[CH]CN1 + [H]	97.7
C-H	CC(=O)NC1CC[CH]N1 + [H]	92.0
N-H	CC(=O)NC1CCC[N]1 + [H]	94.4